**Calculated conformers (isolated molecules, atoms numbered as in the SMILES, hydrogens last, ±0.004 eV)**

**O=C(O)[C@@H]1CN[C@H]1S(=O)(=O)Nc1[nH]nnc1S**

{"conformer": "1", "shape": "O1-C2-O3-H18 0°; O1-C2-C4-C5 62°; N6-C7-S8-O9 -57°; C7-S8-N11-C12 -95°; S8-N11-C12-N13 58°; hydrogen bond N13-H···N6 2.07 Å", "energy_above_the_lowest_ev": 0.000}
{"conformer": "2", "shape": "O1-C2-O3-H18 0°; O1-C2-C4-C5 113°; N6-C7-S8-O9 -63°; C7-S8-N11-C12 66°; S8-N11-C12-N13 41°; hydrogen bond N13-H···O9 2.24 Å", "energy_above_the_lowest_ev": 0.023}
{"conformer": "3", "shape": "O1-C2-O3-H18 1°; O1-C2-C4-C5 143°; N6-C7-S8-O9 -74°; C7-S8-N11-C12 76°; S8-N11-C12-N13 -97°; hydrogen bond N13-H···O1 1.99 Å", "energy_above_the_lowest_ev": 0.060}
{"conformer": "4", "shape": "O1-C2-O3-H18 0°; O1-C2-C4-C5 110°; N6-C7-S8-O9 64°; C7-S8-N11-C12 79°; S8-N11-C12-N13 -100°; hydrogen bond N13-H···O1 1.98 Å", "energy_above_the_lowest_ev": 0.072}
{"conformer": "5", "shape": "O1-C2-O3-H18 0°; O1-C2-C4-C5 111°; N6-C7-S8-O9 40°; C7-S8-N11-C12 -65°; S8-N11-C12-N13 -43°; hydrogen bond N13-H···O10 2.26 Å", "energy_above_the_lowest_ev": 0.091}

**COC(=O)C[C@@H](CC=O)B(O)O**

{"conformer": "1", "shape": "C1-O2-C3-O4 1°; O2-C3-C5-C6 -169°; C3-C5-C6-C7 64°; C5-C6-C7-C8 72°; C6-C7-C8-O9 5°", "energy_above_the_lowest_ev": 0.000}
{"conformer": "2", "shape": "C1-O2-C3-O4 1°; O2-C3-C5-C6 -171°; C3-C5-C6-C7 66°; C5-C6-C7-C8 73°; C6-C7-C8-O9 8°", "energy_above_the_lowest_ev": 0.038}
{"conformer": "3", "shape": "C1-O2-C3-O4 1°; O2-C3-C5-C6 -168°; C3-C5-C6-C7 67°; C5-C6-C7-C8 74°; C6-C7-C8-O9 8°", "energy_above_the_lowest_ev": 0.066}

**N#Cc1ccccc1S(=O)(=O)[C@@H]1CNCO1**

{"conformer": "1", "shape": "C7-C8-S9-O10 -143°; C8-S9-C12-C13 160°", "energy_above_the_lowest_ev": 0.000}
{"conformer": "2", "shape": "C7-C8-S9-O10 1°; C8-S9-C12-C13 174°", "energy_above_the_lowest_ev": 0.120}
{"conformer": "3", "shape": "C7-C8-S9-O10 -129°; C8-S9-C12-C13 -66°", "energy_above_the_lowest_ev": 0.202}
{"conformer": "4", "shape": "C7-C8-S9-O10 -129°; C8-S9-C12-C13 -56°", "energy_above_the_lowest_ev": 0.260}

**Cc1ccc(CC=C=CCF)cc1**

{"conformer": "1", "shape": "C4-C5-C6-C7 73°; C5-C6-C7-C8 -115°; C8-C9-C10-F11 -118°", "energy_above_the_lowest_ev": 0.000}
{"conformer": "2", "shape": "C4-C5-C6-C7 91°; C5-C6-C7-C8 117°; C8-C9-C10-F11 118°", "energy_above_the_lowest_ev": 0.004}
{"conformer": "3", "shape": "C4-C5-C6-C7 96°; C5-C6-C7-C8 122°; C8-C9-C10-F11 118°", "energy_above_the_lowest_ev": 0.004}
{"conformer": "4", "shape": "C4-C5-C6-C7 -92°; C5-C6-C7-C8 -119°; C8-C9-C10-F11 119°", "energy_above_the_lowest_ev": 0.011}

**C#CCOc1cccc(O)c1**

{"conformer": "1", "shape": "C2-C3-O4-C5 74°; C3-O4-C5-C6 176°; C8-C9-O10-H18 0°", "energy_above_the_lowest_ev": 0.000}
{"conformer": "2", "shape": "C2-C3-O4-C5 74°; C3-O4-C5-C6 -3°; C8-C9-O10-H18 180°", "energy_above_the_lowest_ev": 0.002}
{"conformer": "3", "shape": "C2-C3-O4-C5 75°; C3-O4-C5-C6 -6°; C8-C9-O10-H18 1°", "energy_above_the_lowest_ev": 0.008}
{"conformer": "4", "shape": "C2-C3-O4-C5 180°; C3-O4-C5-C6 -180°; C8-C9-O10-H18 0°", "energy_above_the_lowest_ev": 0.021}
{"conformer": "5", "shape": "C2-C3-O4-C5 180°; C3-O4-C5-C6 0°; C8-C9-O10-H18 -180°", "energy_above_the_lowest_ev": 0.023}

19
C#CCOc1cccc(O)c1 conformer 1, 0.000 eV
C -0.8524 2.6930 2.2647
C -0.7072 1.5004 2.3480
C -0.5308 0.0505 2.4617
O -1.1216 -0.6707 1.3962
C -0.4928 -0.6427 0.1857
C -1.0672 -1.4466 -0.8011
C -0.4884 -1.4916 -2.0559
C 0.6539 -0.7483 -2.3484
C 1.2054 0.0470 -1.3558
O 2.3171 0.8113 -1.5608
C 0.6411 0.1118 -0.0827
H -0.9819 3.7437 2.1855
H -1.0329 -0.3070 3.3570
H 0.5308 -0.1927 2.5435
H -1.9493 -2.0204 -0.5607
H -0.9266 -2.1154 -2.8218
H 1.1035 -0.7867 -3.3318
H 2.6086 0.6951 -2.4673
H 1.0910 0.7694 0.6440

19
C#CCOc1cccc(O)c1 conformer 2, 0.002 eV
C 3.0513 -1.9758 0.8657
C 2.2644 -1.2551 1.4241
C 1.3139 -0.3812 2.1160
O 0.8721 0.7051 1.3230
C -0.0187 0.4345 0.3240
C -0.4769 -0.8347 -0.0063
C -1.4046 -0.9585 -1.0415
C -1.8674 0.1419 -1.7402
C -1.3877 1.4042 -1.3957
O -1.8632 2.4669 -2.1053
C -0.4692 1.5568 -0.3709
H 3.7431 -2.6075 0.3661
H 0.4619 -0.9629 2.4740
H 1.7991 0.0754 2.9750
H -0.1157 -1.7166 0.4973
H -1.7624 -1.9432 -1.3059
H -2.5841 0.0482 -2.5418
H -1.4628 3.2709 -1.7683
H -0.0930 2.5315 -0.0894

19
C#CCOc1cccc(O)c1 conformer 3, 0.008 eV
C 1.4132 -3.4962 -0.3737
C 0.6438 -2.7776 -0.9586
C -0.2943 -1.9159 -1.6829
O -1.1222 -1.1440 -0.8332
C -0.5607 -0.0625 -0.2178
C 0.7943 0.2551 -0.2686
C 1.2346 1.3971 0.3948
C 0.3585 2.2110 1.0953
C -0.9921 1.8692 1.1354
O -1.9123 2.6220 1.8035
C -1.4560 0.7385 0.4852
H 2.0892 -4.1249 0.1506
H -0.9781 -2.5322 -2.2610
H 0.2500 -1.2678 -2.3731
H 1.5046 -0.3728 -0.7815
H 2.2851 1.6489 0.3670
H 0.7144 3.0947 1.6084
H -1.4678 3.3756 2.1963
H -2.5041 0.4818 0.5139

19
C#CCOc1cccc(O)c1 conformer 4, 0.021 eV
C -1.4529 2.6132 -3.6425
C -1.3325 1.8811 -2.6951
C -1.2209 0.9876 -1.5488
O 0.1377 0.9425 -1.1466
C 0.4276 0.1488 -0.0784
C 1.7725 0.1213 0.2991
C 2.1551 -0.6587 1.3741
C 1.2232 -1.4151 2.0843
C -0.1057 -1.3741 1.6947
O -1.0815 -2.0812 2.3344
C -0.5192 -0.5958 0.6135
H -1.5490 3.2589 -4.4795
H -1.5670 -0.0120 -1.8237
H -1.8458 1.3543 -0.7305
H 2.4836 0.7115 -0.2587
H 3.1941 -0.6835 1.6701
H 1.5293 -2.0224 2.9257
H -0.6830 -2.5749 3.0541
H -1.5657 -0.6017 0.3539

**C(=CC1CC1)=C[C@@H]1CO1**

{"conformer": "1", "shape": "C1-C2-C3-C4 146°; C1-C6-C7-C8 -153°", "energy_above_the_lowest_ev": 0.000}
{"conformer": "2", "shape": "C1-C2-C3-C4 -146°; C1-C6-C7-C8 -154°", "energy_above_the_lowest_ev": 0.002}
{"conformer": "3", "shape": "C1-C2-C3-C4 -78°; C1-C6-C7-C8 -154°", "energy_above_the_lowest_ev": 0.011}
{"conformer": "4", "shape": "C1-C2-C3-C4 151°; C1-C6-C7-C8 -85°", "energy_above_the_lowest_ev": 0.234}

19
C(=CC1CC1)=C[C@@H]1CO1 conformer 1, 0.000 eV
C -0.6334 -0.2901 -0.0379
C 0.3049 -0.6775 0.7886
C 1.7265 -0.8427 0.4191
C 2.7818 -0.5268 1.4481
C 2.5158 -1.9517 1.0668
C -1.5666 0.1050 -0.8681
C -1.9246 1.5260 -1.0587
C -3.2714 1.9084 -1.4863
O -2.1853 1.9236 -2.4122
H 0.0360 -0.9012 1.8172
H 1.9638 -0.6116 -0.6087
H 2.4392 -0.1919 2.4157
H 3.6947 -0.0672 1.1031
H 3.2470 -2.4633 0.4610
H 1.9950 -2.5747 1.7785
H -2.1152 -0.6177 -1.4626
H -1.3424 2.2401 -0.4892
H -4.0059 1.1311 -1.6570
H -3.6599 2.8820 -1.2173

19
C(=CC1CC1)=C[C@@H]1CO1 conformer 2, 0.002 eV
C 0.5032 0.1806 -0.6458
C 0.6289 -0.9834 -0.0600
C -0.4933 -1.7570 0.5120
C -0.2451 -2.5801 1.7505
C -0.4531 -3.2618 0.4317
C 0.3630 1.3572 -1.2051
C 0.4332 2.6179 -0.4368
C -0.2442 3.8254 -0.9114
O 1.1691 3.6855 -1.0508
H 1.6191 -1.4237 0.0174
H -1.4638 -1.2911 0.4238
H -1.0345 -2.6314 2.4839
H 0.7555 -2.5655 2.1561
H -1.3854 -3.7778 0.2640
H 0.4075 -3.7055 -0.0462
H 0.1951 1.4447 -2.2730
H 0.6105 2.5107 0.6264
H -0.5654 4.5725 -0.1969
H -0.8004 3.7828 -1.8400

19
C(=CC1CC1)=C[C@@H]1CO1 conformer 3, 0.011 eV
C 0.0024 0.0514 -0.7761
C 0.0669 -1.2348 -1.0123
C 0.3601 -2.2623 0.0198
C 1.7897 -2.4585 0.4691
C 0.7775 -1.8521 1.3980
C -0.0591 1.3352 -0.5226
C -1.3197 2.0264 -0.1808
C -1.4906 3.4533 -0.4583
O -1.2290 2.9992 0.8697
H -0.0666 -1.5814 -2.0318
H -0.2327 -3.1626 -0.0627
H 2.5249 -1.7979 0.0356
H 2.1261 -3.4653 0.6631
H 0.4284 -2.4499 2.2252
H 0.8474 -0.7924 1.5937
H 0.8379 1.9444 -0.5527
H -2.2024 1.4004 -0.1327
H -0.6770 3.9966 -0.9230
H -2.4843 3.8502 -0.6212

19
C(=CC1CC1)=C[C@@H]1CO1 conformer 4, 0.234 eV
C -0.6247 -0.4971 0.5857
C -0.8188 -0.6862 -0.6959
C 0.1710 -0.2964 -1.7441
C 0.2165 -1.0751 -3.0264
C 1.3388 -1.2017 -2.0364
C -0.4192 -0.2869 1.8606
C -0.8275 0.9667 2.5585
C 0.0345 2.1494 2.5579
O -0.0522 1.3034 3.7069
H -1.7496 -1.1426 -1.0172
H 0.3657 0.7642 -1.8196
H 0.4023 -0.5378 -3.9434
H -0.4639 -1.9095 -3.1154
H 2.2848 -0.7420 -2.2769
H 1.4024 -2.1135 -1.4627
H 0.0600 -1.0445 2.4704
H -1.8931 1.1170 2.6914
H -0.4020 3.1319 2.6819
H 0.9749 2.1007 2.0248